Conformers (computed, isolated molecules, atoms numbered as in the SMILES, hydrogens last, ±0.004 eV):

COC(=O)C/C=C\NC(C)=O:

conformer: shape | relative energy (eV)
1: C1-O2-C3-O4 -2°; O2-C3-C5-C6 -98°; C3-C5-C6-C7 -68°; C6-C7-N8-C9 -174°; C7-N8-C9-C10 -176°; hydrogen bond N8-H···O4 2.01 Å | 0.000
2: C1-O2-C3-O4 2°; O2-C3-C5-C6 97°; C3-C5-C6-C7 69°; C6-C7-N8-C9 173°; C7-N8-C9-C10 172°; hydrogen bond N8-H···O4 2.03 Å | 0.001
3: C1-O2-C3-O4 2°; O2-C3-C5-C6 95°; C3-C5-C6-C7 68°; C6-C7-N8-C9 174°; C7-N8-C9-C10 172°; hydrogen bond N8-H···O4 2.03 Å | 0.003
4: C1-O2-C3-O4 -2°; O2-C3-C5-C6 -81°; C3-C5-C6-C7 82°; C6-C7-N8-C9 171°; C7-N8-C9-C10 175° | 0.086
5: C1-O2-C3-O4 3°; O2-C3-C5-C6 81°; C3-C5-C6-C7 -82°; C6-C7-N8-C9 -173°; C7-N8-C9-C10 -172° | 0.087

COC(=O)C/C=C/O:

1: C1-O2-C3-O4 -1°; O2-C3-C5-C6 166°; C3-C5-C6-C7 -128°; C6-C7-O8-H16 -1° | 0.000
2: C1-O2-C3-O4 0°; O2-C3-C5-C6 128°; C3-C5-C6-C7 -123°; C6-C7-O8-H16 -1° | 0.012
3: C1-O2-C3-O4 -1°; O2-C3-C5-C6 -63°; C3-C5-C6-C7 -114°; C6-C7-O8-H16 -1° | 0.018
4: C1-O2-C3-O4 0°; O2-C3-C5-C6 173°; C3-C5-C6-C7 -122°; C6-C7-O8-H16 -176° | 0.068

COC(=O)C/C=C\O:

1: C1-O2-C3-O4 1°; O2-C3-C5-C6 -179°; C3-C5-C6-C7 -1°; C6-C7-O8-H16 0°; hydrogen bond O8-H···O4 1.71 Å | 0.000
2: C1-O2-C3-O4 3°; O2-C3-C5-C6 76°; C3-C5-C6-C7 -77°; C6-C7-O8-H16 21° | 0.013
3: C1-O2-C3-O4 0°; O2-C3-C5-C6 -174°; C3-C5-C6-C7 144°; C6-C7-O8-H16 -175° | 0.108

COC(=O)C/C=C/O[N+](=O)[O-]:

1: C1-O2-C3-O4 -1°; O2-C3-C5-C6 166°; C3-C5-C6-C7 -133°; C6-C7-O8-N9 -140°; C7-O8-N9-O10 -178° | 0.000
2: C1-O2-C3-O4 0°; O2-C3-C5-C6 -53°; C3-C5-C6-C7 -121°; C6-C7-O8-N9 -138°; C7-O8-N9-O10 -178° | 0.022
3: C1-O2-C3-O4 1°; O2-C3-C5-C6 110°; C3-C5-C6-C7 -118°; C6-C7-O8-N9 138°; C7-O8-N9-O10 -2° | 0.024

COC(=O)C/C=C\O[N+](=O)[O-]:

1: C1-O2-C3-O4 1°; O2-C3-C5-C6 -169°; C3-C5-C6-C7 146°; C6-C7-O8-N9 -145°; C7-O8-N9-O10 2° | 0.000
2: C1-O2-C3-O4 0°; O2-C3-C5-C6 164°; C3-C5-C6-C7 -136°; C6-C7-O8-N9 -150°; C7-O8-N9-O10 -179° | 0.014
3: C1-O2-C3-O4 -1°; O2-C3-C5-C6 -56°; C3-C5-C6-C7 -125°; C6-C7-O8-N9 143°; C7-O8-N9-O10 178° | 0.043
4: C1-O2-C3-O4 0°; O2-C3-C5-C6 -47°; C3-C5-C6-C7 -126°; C6-C7-O8-N9 180°; C7-O8-N9-O10 0° | 0.055

COC(=O)C/C=C\P(C)C:

1: C1-O2-C3-O4 1°; O2-C3-C5-C6 84°; C3-C5-C6-C7 100°; C6-C7-P8-C9 163° | 0.000
2: C1-O2-C3-O4 2°; O2-C3-C5-C6 -151°; C3-C5-C6-C7 -88°; C6-C7-P8-C9 -150° | 0.000
3: C1-O2-C3-O4 1°; O2-C3-C5-C6 -172°; C3-C5-C6-C7 133°; C6-C7-P8-C9 -134° | 0.002
4: C1-O2-C3-O4 -1°; O2-C3-C5-C6 176°; C3-C5-C6-C7 125°; C6-C7-P8-C9 -129° | 0.003